Conformers (computed, isolated molecules, atoms numbered as in the SMILES, hydrogens last, machine-learned potential, ±0.004 eV):

CC(=O)/C=C/[C@H](C=O)Oc1ccccc1

conformer: shape | relative energy (eV)
1: C1-C2-C4-C5 1°; C4-C5-C6-C7 121°; C5-C6-C7-O8 59°; C5-C6-O9-C10 -86°; C6-O9-C10-C11 -169° | 0.000
2: C1-C2-C4-C5 179°; C4-C5-C6-C7 114°; C5-C6-C7-O8 86°; C5-C6-O9-C10 -172°; C6-O9-C10-C11 0° | 0.002
3: C1-C2-C4-C5 -1°; C4-C5-C6-C7 -104°; C5-C6-C7-O8 90°; C5-C6-O9-C10 -173°; C6-O9-C10-C11 0° | 0.049
4: C1-C2-C4-C5 -2°; C4-C5-C6-C7 -100°; C5-C6-C7-O8 43°; C5-C6-O9-C10 -74°; C6-O9-C10-C11 -1° | 0.052
5: C1-C2-C4-C5 1°; C4-C5-C6-C7 -31°; C5-C6-C7-O8 89°; C5-C6-O9-C10 -174°; C6-O9-C10-C11 5° | 0.055

CC(=O)/C=C\[C@H](C=O)Oc1ccccc1

1: C1-C2-C4-C5 -165°; C4-C5-C6-C7 -82°; C5-C6-C7-O8 -114°; C5-C6-O9-C10 -165°; C6-O9-C10-C11 176° | 0.000
2: C1-C2-C4-C5 170°; C4-C5-C6-C7 -76°; C5-C6-C7-O8 27°; C5-C6-O9-C10 -75°; C6-O9-C10-C11 0° | 0.000
3: C1-C2-C4-C5 157°; C4-C5-C6-C7 -72°; C5-C6-C7-O8 31°; C5-C6-O9-C10 -77°; C6-O9-C10-C11 2° | 0.002